Tautomers (calculated, isolated molecules, 298.15 K, ±0.3 to 0.8 kcal/mol):

| tautomer A | tautomer B | ΔH (A to B) (kcal/mol) | ΔG (A to B) (kcal/mol) | B at equilibrium (%) |
| --- | --- | --- | --- | --- |
| OC=C1CCN(Br)CC1 | O=CC1CCN(Br)CC1 | -6.4 | -6.4 | >99 |
| CCCC=CC=[N+]([O-])O | CCCC=CC[N+](=O)[O-] | -6.4 | -6.3 | >99 |
| C=C(C)C(CO)N=O | C=C(C)C(CO)=NO | -18.8 | -18.5 | >99 |
| OC(S)=CC1CC1 | O=C(S)CC1CC1 | -16.4 | -16.6 | >99 |
| OC(=S)CC1CC1 | O=C(S)CC1CC1 | -4.0 | -4.4 | >99 |
| C#CC(C=C(C)O)C(O)=NCS | C#CC(CC(C)=O)C(=O)NCS | -22.3 | -23.3 | >99 |
| C#CC(CC(=C)O)C(=O)NCS | C#CC(CC(C)=O)C(=O)NCS | -10.6 | -11.6 | >99 |
| C#CC(C=C(C)O)=C(O)NCS | C#CC(CC(C)=O)C(=O)NCS | -23.0 | -23.5 | >99 |
| C#CC(CC(C)=O)=C(O)NCS | C#CC(CC(C)=O)C(=O)NCS | -13.4 | -13.9 | >99 |
| CC(O)=CCC[N+](=O)[O-] | CC(=O)CCC[N+](=O)[O-] | -9.6 | -10.3 | >99 |
| C=C(O)CCC=[N+]([O-])O | CC(=O)CCC[N+](=O)[O-] | -24.2 | -24.3 | >99 |
| CC(O)=CCC=[N+]([O-])O | CC(=O)CCC[N+](=O)[O-] | -24.8 | -24.8 | >99 |
| C=C(O)CCC[N+](=O)[O-] | CC(=O)CCC[N+](=O)[O-] | -13.4 | -13.3 | >99 |
| CC(O)(C1=C(Br)NC=NC1=CC=NO)c1ccc[nH]1 | CC(O)(c1ccc[nH]1)c1c(Br)ncnc1CC=NO | -16.3 | -15.8 | >99 |
| CC(O)(c1ccc[nH]1)c1c(Br)ncnc1C=CNO | CC(O)(c1ccc[nH]1)c1c(Br)ncnc1CC=NO | -9.8 | -9.7 | >99 |
| CC(O)(c1ccc[nH]1)c1c(Br)ncnc1CCN=O | CC(O)(c1ccc[nH]1)c1c(Br)ncnc1CC=NO | -17.3 | -16.8 | >99 |
| CC(O)(C1=C(Br)NC=NC1=CCN=O)c1ccc[nH]1 | CC(O)(c1ccc[nH]1)c1c(Br)ncnc1CC=NO | -35.9 | -35.0 | >99 |